**Vibrations (calculated, isolated molecules, harmonic)**

NC(=O)[C@H]1N[C@H](CCO)CC[C@@H]1S, C8H16N2O2S

Frequencies (harmonic, cm-1): 43, 52, 73, 119, 137, 175, 210, 238, 262, 265, 291, 306, 332, 345, 368, 411, 464, 479, 515, 561, 598, 610, 692, 708, 749, 786, 830, 856, 884, 920, 927, 940, 992, 996, 1015, 1043, 1084, 1096, 1100, 1115, 1128, 1172, 1180, 1216, 1242, 1261, 1278, 1308, 1319, 1340, 1359, 1372, 1377, 1386, 1397, 1406, 1408, 1428, 1471, 1488, 1496, 1504, 1523, 1587, 1760, 2691, 3005, 3025, 3032, 3034, 3040, 3055, 3070, 3080, 3098, 3101, 3115, 3524, 3589, 3740, 3834
Zero-point energy: 652 kJ/mol
Entropy at 298.15 K (vibrations below 60 cm^-1 counted as 60): 485.3 J/(mol K)
Rotational constants (GHz): 0.853, 0.571, 0.431

CC(=O)NCNC(=O)COC(C)=O, C7H12N2O4

Frequencies (harmonic, cm-1): 45, 76, 86, 87, 100, 101, 113, 116, 172, 198, 279, 308, 328, 382, 409, 475, 495, 515, 597, 608, 610, 649, 676, 700, 739, 840, 854, 916, 1007, 1016, 1050, 1065, 1075, 1083, 1095, 1103, 1150, 1252, 1273, 1290, 1297, 1348, 1379, 1403, 1409, 1421, 1473, 1475, 1483, 1486, 1492, 1495, 1543, 1548, 1731, 1764, 1800, 3055, 3057, 3101, 3115, 3136, 3143, 3162, 3167, 3177, 3179, 3620, 3637
Zero-point energy: 533 kJ/mol
Entropy at 298.15 K (vibrations below 60 cm^-1 counted as 60): 496.4 J/(mol K)
Rotational constants (GHz): 0.939, 0.813, 0.549

C=C(/C=C/S)C(=O)OC, C6H8O2S

Frequencies (harmonic, cm-1): 17, 77, 124, 128, 138, 170, 193, 237, 282, 376, 402, 446, 571, 612, 674, 823, 839, 850, 855, 943, 946, 976, 1012, 1035, 1186, 1202, 1227, 1251, 1341, 1390, 1436, 1483, 1497, 1508, 1619, 1662, 1773, 2730, 3066, 3140, 3149, 3163, 3180, 3243, 3272
Zero-point energy: 336 kJ/mol
Entropy at 298.15 K (vibrations below 60 cm^-1 counted as 60): 425.6 J/(mol K)
Rotational constants (GHz): 3.243, 0.627, 0.528

N#Cn1cc2ncc3c(c2c1C(=O)c1ccncc1)NCCCC3, C18H15N5O

Frequencies (harmonic, cm-1): 27, 38, 47, 72, 88, 98, 119, 135, 158, 187, 197, 230, 247, 262, 294, 313, 344, 353, 382, 382, 396, 442, 454, 474, 499, 522, 539, 564, 586, 609, 626, 661, 665, 672, 694, 722, 760, 763, 773, 786, 806, 816, 832, 853, 875, 890, 904, 954, 962, 967, 986, 1001, 1005, 1007, 1026, 1089, 1091, 1102, 1105, 1119, 1153, 1176, 1188, 1207, 1235, 1240, 1254, 1277, 1287, 1312, 1330, 1340, 1352, 1361, 1379, 1385, 1390, 1404, 1407, 1420, 1432, 1442, 1454, 1477, 1487, 1491, 1499, 1526, 1560, 1581, 1600, 1602, 1642, 1648, 1674, 2306, 2982, 3007, 3029, 3034, 3076, 3080, 3086, 3096, 3146, 3177, 3183, 3194, 3213, 3280, 3490
Zero-point energy: 802 kJ/mol
Entropy at 298.15 K (vibrations below 60 cm^-1 counted as 60): 588.4 J/(mol K)
Rotational constants (GHz): 0.484, 0.158, 0.128